## Enthalpies of homolysis (computed, isolated molecules, 298.15 K, from a machine-learned potential, ±0.5 kcal/mol)

### OCC1CCCC1F

| bond | radicals formed | enthalpy of homolysis (kcal/mol) |
| --- | --- | --- |
| C-O | [OH] + [CH2]C1CCCC1F | 94.6 |
| C-C | [CH2]O + FC1[CH]CCC1 | 84.3 |
| C-F | OCC1[CH]CCC1 + [F] | 113.2 |
| O-H | [O]CC1CCCC1F + [H] | 104.9 |
| C-H | O[CH]C1CCCC1F + [H] | 94.0 |
| C-H | OC[C]1CCCC1F + [H] | 95.4 |
| C-H | OCC1[CH]CCC1F + [H] | 96.9 |
| C-H | OCC1C[CH]CC1F + [H] | 96.8 |
| C-H | OCC1CC[CH]C1F + [H] | 97.1 |
| C-H | OCC1CCC[C]1F + [H] | 98.5 |

### OCC1CCCC1S

| bond | radicals formed | enthalpy of homolysis (kcal/mol) |
| --- | --- | --- |
| C-O | [OH] + [CH2]C1CCCC1S | 94.8 |
| C-C | [CH2]O + SC1[CH]CCC1 | 84.2 |
| C-S | OCC1[CH]CCC1 + [SH] | 73.3 |
| O-H | [O]CC1CCCC1S + [H] | 105.8 |
| C-H | O[CH]C1CCCC1S + [H] | 95.6 |
| C-H | OC[C]1CCCC1S + [H] | 94.3 |
| C-H | OCC1[CH]CCC1S + [H] | 97.2 |
| C-H | OCC1C[CH]CC1S + [H] | 96.5 |
| C-H | OCC1CC[CH]C1S + [H] | 95.9 |
| C-H | OCC1CCC[C]1S + [H] | 90.9 |
| S-H | OCC1CCCC1[S] + [H] | 87.6 |

### SC1CCCC1C1CC1

| bond | radicals formed | enthalpy of homolysis (kcal/mol) |
| --- | --- | --- |
| C-S | [SH] + [CH]1CCCC1C1CC1 | 72.8 |
| C-C | SC1[CH]CCC1 + [CH]1CC1 | 95.7 |
| S-H | [S]C1CCCC1C1CC1 + [H] | 87.6 |
| C-H | S[C]1CCCC1C1CC1 + [H] | 90.6 |
| C-H | SC1[CH]CCC1C1CC1 + [H] | 96.5 |
| C-H | SC1C[CH]CC1C1CC1 + [H] | 96.4 |
| C-H | SC1CC[CH]C1C1CC1 + [H] | 97.8 |
| C-H | SC1CCC[C]1C1CC1 + [H] | 92.3 |
| C-H | SC1CCCC1[C]1CC1 + [H] | 106.5 |
| C-H | SC1CCCC1C1[CH]C1 + [H] | 108.9 |